## Bond lengths and angles (computed, gas phase, atoms numbered as in the SMILES, hydrogens last)

### C#Cc1ccc2c(c1)C[C@](NC(=O)CCO)([N+](=O)[O-])C2

bond: length (Å)
C1#C2: 1.207
C2-C3: 1.431
C3:C4: 1.400
C4:C5: 1.390
C5:C6: 1.387
C6:C7: 1.393
C7:C8: 1.384
C7-C9: 1.505
C9-C10: 1.537
C10-N11: 1.424
N11-C12: 1.372
C12=O13: 1.218
C12-C14: 1.510
C14-C15: 1.520
C15-O16: 1.411
C10-N17: 1.544
N17=O18: 1.217
N17-O19: 1.217
C10-C20: 1.540
C8:C3: 1.401
C20-C6: 1.504
C1-H21: 1.062
C4-H22: 1.080
C5-H23: 1.082
C8-H24: 1.081
C9-H25: 1.085
C9-H26: 1.089
N11-H27: 1.005
C14-H28: 1.092
C14-H29: 1.093
C15-H30: 1.088
C15-H31: 1.093
O16-H32: 0.962
C20-H33: 1.090
C20-H34: 1.092

angle: value (degrees)
C1-C2-C3: 179.9
C2-C3-C4: 119.9
C2-C3-C8: 120.0
C4-C3-C8: 120.1
C3-C4-C5: 120.6
C4-C5-C6: 118.8
C5-C6-C7: 120.9
C5-C6-C20: 129.0
C7-C6-C20: 110.1
C6-C7-C8: 120.6
C6-C7-C9: 110.9
C8-C7-C9: 128.5
C7-C8-C3: 119.0
C7-C9-C10: 102.0

### NCc1nccc2c(S)ccnc12

bond: length (Å)
N1-C2: 1.449
C2-C3: 1.515
C3:N4: 1.311
N4:C5: 1.361
C5:C6: 1.366
C6:C7: 1.415
C7:C8: 1.422
C8-S9: 1.754
C8:C10: 1.374
C10:C11: 1.409
C11:N12: 1.314
N12:C13: 1.359
C13:C3: 1.433
C13:C7: 1.410
N1-H14: 1.012
N1-H15: 1.012
C2-H16: 1.091
C2-H17: 1.089
C5-H18: 1.081
C6-H19: 1.081
S9-H20: 1.336
C10-H21: 1.081
C11-H22: 1.083

angle: value (degrees)
N1-C2-C3: 115.9
C2-C3-N4: 118.5
C2-C3-C13: 119.2
N4-C3-C13: 122.3
C3-N4-C5: 118.6
N4-C5-C6: 124.0
C5-C6-C7: 118.6
C6-C7-C8: 124.4
C6-C7-C13: 117.9
C8-C7-C13: 117.7
C7-C8-S9: 118.4
C7-C8-C10: 118.0
S9-C8-C10: 123.6
C8-C10-C11: 119.3

### C#CCCC(=O)/C=C(\O)CC#N

bond: length (Å)
C1#C2: 1.205
C2-C3: 1.461
C3-C4: 1.524
C4-C5: 1.506
C5=O6: 1.236
C5-C7: 1.451
C7=C8: 1.354
C8-O9: 1.325
C8-C10: 1.502
C10-C11: 1.459
C11#N12: 1.155
C1-H13: 1.061
C3-H14: 1.089
C3-H15: 1.089
C4-H16: 1.092
C4-H17: 1.092
C7-H18: 1.079
O9-H19: 0.993
C10-H20: 1.090
C10-H21: 1.090

angle: value (degrees)
C1-C2-C3: 178.3
C2-C3-C4: 111.2
C3-C4-C5: 112.8
C4-C5-O6: 120.7
C4-C5-C7: 117.6
O6-C5-C7: 121.7
C5-C7-C8: 120.0
C7-C8-O9: 123.7
C7-C8-C10: 125.0
O9-C8-C10: 111.2
C8-C10-C11: 113.5
C10-C11-N12: 179.1

### COC(=O)[C@H]1C[C@H]2O[C@@H](C(C)(C)C)CCC[C@H]2N1

bond: length (Å)
C1-O2: 1.432
O2-C3: 1.338
C3=O4: 1.206
C3-C5: 1.521
C5-C6: 1.531
C6-C7: 1.517
C7-O8: 1.417
O8-C9: 1.426
C9-C10: 1.539
C10-C11: 1.528
C10-C12: 1.528
C10-C13: 1.527
C9-C14: 1.528
C14-C15: 1.527
C15-C16: 1.530
C16-C17: 1.526
C17-N18: 1.478
N18-C5: 1.460
C17-C7: 1.532
C1-H19: 1.087
C1-H20: 1.087
C1-H21: 1.084
C5-H22: 1.093
C6-H23: 1.086
C6-H24: 1.090
C7-H25: 1.095
C9-H26: 1.098
C11-H27: 1.091
C11-H28: 1.089
C11-H29: 1.092
C12-H30: 1.090
C12-H31: 1.091
C12-H32: 1.089
C13-H33: 1.089
C13-H34: 1.092
C13-H35: 1.091
C14-H36: 1.093
C14-H37: 1.091
C15-H38: 1.091
C15-H39: 1.090
C16-H40: 1.092
C16-H41: 1.094
C17-H42: 1.096
N18-H43: 1.012

angle: value (degrees)
C1-O2-C3: 114.4
O2-C3-O4: 123.5
O2-C3-C5: 111.9
O4-C3-C5: 124.5
C3-C5-C6: 113.2
C3-C5-N18: 111.6
C6-C5-N18: 104.4
C5-C6-C7: 101.9
C6-C7-O8: 106.3
C6-C7-C17: 101.9
O8-C7-C17: 113.6
C7-O8-C9: 114.3
O8-C9-C10: 107.9
O8-C9-C14: 111.1